Relaxed molecules, calculated positions (Å). Atoms in the order of the SMILES, hydrogens last

# CS(=O)(=O)[C@H]1C(=O)OC[C@H]1c1ccncc1

C1: at (1.915, -2.012, -2.091)
S2: at (0.909, -0.729, -1.424)
O3: at (-0.407, -0.864, -1.971)
O4: at (1.614, 0.518, -1.535)
C5: at (0.813, -1.119, 0.329)
C6: at (2.217, -1.131, 0.934)
O7: at (3.041, -1.988, 0.808)
O8: at (2.409, -0.020, 1.662)
C9: at (1.274, 0.859, 1.565)
C10: at (0.105, -0.044, 1.175)
C11: at (-1.109, 0.660, 0.625)
C12: at (-1.041, 1.772, -0.208)
C13: at (-2.223, 2.358, -0.644)
N14: at (-3.441, 1.923, -0.315)
C15: at (-3.498, 0.855, 0.481)
C16: at (-2.376, 0.202, 0.975)
H17: at (1.975, -1.787, -3.154)
H18: at (1.420, -2.965, -1.933)
H19: at (2.895, -1.992, -1.627)
H20: at (0.359, -2.104, 0.399)
H21: at (1.137, 1.327, 2.534)
H22: at (1.490, 1.610, 0.809)
H23: at (-0.211, -0.571, 2.078)
H24: at (-0.096, 2.169, -0.547)
H25: at (-2.187, 3.223, -1.293)
H26: at (-4.489, 0.506, 0.742)
H27: at (-2.494, -0.654, 1.626)

Bonds of each atom but hydrogen, with their lengths:
C1: S2 1.762, H17 1.088, H18 1.085, H19 1.084
S2: C1 1.762, O3 1.432, O4 1.437, C5 1.798
O3: S2 1.432
O4: S2 1.437
C5: S2 1.798, C6 1.529, C10 1.540, H20 1.087
C6: C5 1.529, O7 1.196, O8 1.342
O7: C6 1.196
O8: C6 1.342, C9 1.439
C9: O8 1.439, C10 1.528, H21 1.085, H22 1.087
C10: C5 1.540, C9 1.528, C11 1.507, H23 1.092
C11: C10 1.507, C12 1.391, C16 1.392
C12: C11 1.391, C13 1.389, H24 1.080
C13: C12 1.389, N14 1.335, H25 1.082
N14: C13 1.335, C15 1.333
C15: N14 1.333, C16 1.389, H26 1.083
C16: C11 1.392, C15 1.389, H27 1.082

Double bonds: S2=O3, S2=O4, C6=O7
Aromatic bonds: C11:C12, C11:C16, C12:C13, C13:N14, N14:C15, C15:C16

# CN(C)[C@H]1CCN([N+](=O)[O-])C1

C1: at (2.094, -0.880, 1.130)
N2: at (1.619, -0.078, 0.012)
C3: at (2.392, 1.152, -0.062)
C4: at (0.203, 0.205, 0.158)
C5: at (-0.381, 1.034, -0.987)
C6: at (-1.874, 0.755, -0.900)
N7: at (-1.878, -0.651, -0.512)
N8: at (-3.051, -1.187, -0.086)
O9: at (-4.070, -0.563, -0.357)
O10: at (-2.997, -2.261, 0.500)
C11: at (-0.638, -1.078, 0.136)
H12: at (3.152, -1.094, 0.994)
H13: at (1.561, -1.827, 1.172)
H14: at (1.966, -0.364, 2.095)
H15: at (2.113, 1.723, -0.944)
H16: at (3.448, 0.905, -0.139)
H17: at (2.250, 1.787, 0.827)
H18: at (0.010, 0.736, 1.107)
H19: at (-0.167, 2.095, -0.904)
H20: at (0.021, 0.663, -1.931)
H21: at (-2.364, 1.362, -0.136)
H22: at (-2.403, 0.894, -1.838)
H23: at (-0.145, -1.846, -0.459)
H24: at (-0.856, -1.482, 1.120)

Bonds of each atom but hydrogen, with their lengths:
C1: N2 1.456, H12 1.088, H13 1.088, H14 1.102
N2: C1 1.456, C3 1.455, C4 1.451
C3: N2 1.455, H15 1.087, H16 1.087, H17 1.102
C4: N2 1.451, C5 1.529, C11 1.534, H18 1.104
C5: C4 1.529, C6 1.521, H19 1.086, H20 1.091
C6: C5 1.521, N7 1.459, H21 1.092, H22 1.086
N7: C6 1.459, N8 1.358, C11 1.463
N8: N7 1.358, O9 1.225, O10 1.225
O9: N8 1.225
O10: N8 1.225
C11: C4 1.534, N7 1.463, H23 1.089, H24 1.086

Double bond: N8=O9

# C#CCc1cccc(CB(O)O)c1

C1: at (2.263, -3.792, -0.595)
C2: at (2.014, -2.919, 0.197)
C3: at (1.691, -1.852, 1.146)
C4: at (0.398, -1.151, 0.796)
C5: at (-0.801, -1.541, 1.383)
C6: at (-1.987, -0.907, 1.024)
C7: at (-1.979, 0.116, 0.084)
C8: at (-0.786, 0.522, -0.518)
C9: at (-0.755, 1.664, -1.491)
B10: at (-0.234, 3.024, -0.869)
O11: at (0.283, 3.120, 0.389)
O12: at (-0.296, 4.148, -1.633)
C13: at (0.394, -0.124, -0.145)
H14: at (2.481, -4.562, -1.292)
H15: at (1.621, -2.277, 2.149)
H16: at (2.510, -1.133, 1.162)
H17: at (-0.810, -2.339, 2.112)
H18: at (-2.918, -1.212, 1.479)
H19: at (-2.904, 0.604, -0.190)
H20: at (-0.105, 1.422, -2.338)
H21: at (-1.744, 1.834, -1.918)
H22: at (0.276, 2.277, 0.847)
H23: at (0.057, 4.911, -1.170)
H24: at (1.329, 0.169, -0.611)

Bonds of each atom but hydrogen, with their lengths:
C1: C2 1.205, H14 1.061
C2: C1 1.205, C3 1.464
C3: C2 1.464, C4 1.512, H15 1.092, H16 1.090
C4: C3 1.512, C5 1.391, C13 1.393
C5: C4 1.391, C6 1.392, H17 1.081
C6: C5 1.392, C7 1.389, H18 1.080
C7: C6 1.389, C8 1.397, H19 1.081
C8: C7 1.397, C9 1.501, C13 1.396
C9: C8 1.501, B10 1.584, H20 1.095, H21 1.091
B10: C9 1.584, O11 1.363, O12 1.360
O11: B10 1.363, H22 0.959
O12: B10 1.360, H23 0.960
C13: C4 1.393, C8 1.396, H24 1.085

Triple bond: C1#C2
Aromatic bonds: C4:C5, C4:C13, C5:C6, C6:C7, C7:C8, C8:C13